# Bonds broken and formed, computed (gas phase, 298.15 K, bond dissociation enthalpies in kcal/mol, from a machine-learned potential, ±0.5 kcal/mol)

C=CC(C=O)N=C=O + [H][H] -> C=O + C=CCN=C=O: ΔH -0.1 kcal/mol
  broken: C-C in C=CC(C=O)N=C=O 63.2, H-H in [H][H] 104.1
  formed: C-H in C=O 88.1, C-H in C=CCN=C=O 79.3